Computed positions (Å), relaxed molecules. Atoms in the order of the SMILES, hydrogens last

**C=CCOS(C)(=O)=O**

Angles: C1–C2–C3 123°, C2–C3–O4 107°, C3–O4–S5 114°, O4–S5–C6 97°, O4–S5–O7 109°, O4–S5–O8 109°, C6–S5–O7 110°, C6–S5–O8 110°, O7–S5–O8 119°

atom x y z
C1 -2.546 -0.779 1.669
C2 -2.022 -0.095 0.655
C3 -0.674 0.529 0.721
O4 0.113 -0.033 -0.366
S5 1.574 0.566 -0.491
C6 2.104 -0.413 -1.844
O7 1.489 1.934 -0.885
O8 2.320 0.226 0.676
H9 -1.992 -0.930 2.585
H10 -3.540 -1.196 1.612
H11 -2.577 0.049 -0.263
H12 -0.723 1.609 0.573
H13 -0.177 0.309 1.664
H14 3.128 -0.113 -2.049
H15 2.059 -1.458 -1.556
H16 1.466 -0.205 -2.697

**CC(=O)CC#CS**

Angles: C1–C2–O3 123°, C1–C2–C4 117°, O3–C2–C4 120°, C2–C4–C5 114°, C4–C5–C6 178°, C5–C6–S7 175°

atom x y z
C1 -1.025 -1.336 0.565
C2 0.337 -0.988 1.098
O3 0.711 -1.310 2.201
C4 1.280 -0.224 0.169
C5 0.627 0.795 -0.642
C6 0.052 1.645 -1.285
S7 -0.731 2.742 -2.302
H8 -1.611 -0.424 0.449
H9 -1.522 -2.014 1.250
H10 -0.942 -1.784 -0.425
H11 2.075 0.201 0.778
H12 1.737 -0.965 -0.493
H13 -0.988 3.664 -1.365

**C=C[C@@H](CC#N)C[C@@H](C=C)C(=O)OC**

Angles: C1–C2–C3 124°, C2–C3–C4 111°, C2–C3–C7 112°, C4–C3–C7 110°, C3–C4–C5 112°, C4–C5–N6 178°, C3–C7–C8 113°, C7–C8–C9 112°, C7–C8–C11 107°, C9–C8–C11 110°, C8–C9–C10 124°, C8–C11–O12 125°, C8–C11–O13 111°, O12–C11–O13 124°, C11–O13–C14 114°

C3 [C@@H]: H18, C4, C7 clockwise seen from C2
C8 [C@@H]: H23, C9, C11 clockwise seen from C7

atom x y z
C1 -0.057 1.803 2.528
C2 -0.849 1.351 1.558
C3 -1.084 -0.102 1.270
C4 -2.562 -0.468 1.495
C5 -3.454 0.267 0.594
N6 -4.128 0.862 -0.131
C7 -0.660 -0.469 -0.153
C8 0.853 -0.311 -0.388
C9 1.646 -1.285 0.430
C10 2.478 -0.926 1.405
C11 1.097 -0.543 -1.862
O12 1.217 -1.625 -2.379
O13 1.108 0.612 -2.542
C14 1.251 0.462 -3.961
H15 0.075 2.862 2.697
H16 0.481 1.122 3.175
H17 -1.373 2.055 0.917
H18 -0.503 -0.696 1.979
H19 -2.714 -1.534 1.327
H20 -2.852 -0.244 2.520
H21 -0.939 -1.505 -0.365
H22 -1.201 0.164 -0.862
H23 1.147 0.709 -0.144
H24 1.504 -2.332 0.185
H25 2.637 0.116 1.650
H26 3.027 -1.663 1.973
H27 1.216 1.468 -4.363
H28 2.198 -0.015 -4.195
H29 0.439 -0.141 -4.358

**C=C(C)CC(=S)C#CC**

Angles: C1–C2–C3 123°, C1–C2–C4 121°, C3–C2–C4 116°, C2–C4–C5 111°, C4–C5–S6 123°, C4–C5–C7 115°, S6–C5–C7 122°, C5–C7–C8 178°, C7–C8–C9 179°

atom x y z
C1 1.838 -0.486 -1.024
C2 0.681 -1.138 -0.900
C3 -0.177 -1.499 -2.075
C4 0.163 -1.555 0.455
C5 -1.081 -0.782 0.831
S6 -2.566 -1.456 0.878
C7 -0.880 0.594 1.122
C8 -0.665 1.759 1.369
C9 -0.439 3.165 1.675
H10 2.211 -0.189 -1.996
H11 2.437 -0.234 -0.160
H12 -0.334 -2.577 -2.118
H13 -1.164 -1.040 -1.993
H14 0.280 -1.174 -3.008
H15 0.929 -1.369 1.210
H16 -0.088 -2.616 0.452
H17 -0.370 3.306 2.753
H18 0.486 3.516 1.224
H19 -1.262 3.775 1.307

**FC(F)(F)OC#CCc1ccncc1**

Angles: F1–C2–F3 109°, F1–C2–F4 108°, F1–C2–O5 112°, F3–C2–F4 109°, F3–C2–O5 107°, F4–C2–O5 112°, C2–O5–C6 115°, O5–C6–C7 177°, C6–C7–C8 178°, C7–C8–C9 112°, C8–C9–C10 121°, C8–C9–C14 121°, C10–C9–C14 118°, C9–C10–C11 119°, C10–C11–N12 124°, C11–N12–C13 117°, N12–C13–C14 124°, C9–C14–C13 119°

atom x y z
F1 -2.859 -0.726 -2.264
C2 -3.435 -1.592 -1.447
F3 -4.122 -2.465 -2.148
F4 -4.252 -0.927 -0.648
O5 -2.504 -2.308 -0.734
C6 -1.717 -1.581 0.043
C7 -0.979 -0.977 0.770
C8 -0.059 -0.220 1.620
C9 1.013 0.472 0.812
C10 2.244 -0.129 0.581
C11 3.187 0.540 -0.191
N12 2.985 1.743 -0.732
C13 1.800 2.313 -0.503
C14 0.793 1.725 0.253
H15 0.400 -0.899 2.339
H16 -0.624 0.517 2.191
H17 2.471 -1.104 0.990
H18 4.152 0.089 -0.383
H19 1.648 3.289 -0.946
H20 -0.147 2.240 0.398

**C=CO[C@@H](C)/C=C\C(C)C**

Angles: C1–C2–O3 128°, C2–O3–C4 117°, O3–C4–C5 106°, O3–C4–C6 110°, C5–C4–C6 112°, C4–C6–C7 126°, C6–C7–C8 127°, C7–C8–C9 110°, C7–C8–C10 110°, C9–C8–C10 110°

C4 [C@@H]: H14, C5, C6 clockwise seen from O3
C6=C7 Z: C4 and C8 on the same side

atom x y z
C1 1.733 -1.288 2.058
C2 2.437 -1.784 1.038
O3 2.325 -1.495 -0.280
C4 1.343 -0.524 -0.650
C5 1.676 -0.119 -2.071
C6 -0.035 -1.116 -0.554
C7 -1.156 -0.466 -0.235
C8 -1.291 0.981 0.137
C9 -2.093 1.724 -0.931
C10 -1.967 1.116 1.500
H11 1.976 -1.626 3.052
H12 0.925 -0.585 1.940
H13 3.223 -2.509 1.193
H14 1.449 0.337 0.015
H15 2.697 0.257 -2.127
H16 0.990 0.657 -2.404
H17 1.580 -0.975 -2.737
H18 -0.086 -2.167 -0.817
H19 -2.088 -1.024 -0.251
H20 -0.300 1.435 0.195
H21 -3.089 1.288 -1.029
H22 -2.211 2.774 -0.666
H23 -1.605 1.666 -1.903
H24 -2.959 0.659 1.477
H25 -1.390 0.621 2.281
H26 -2.086 2.164 1.771

**CCc1cc(=O)c2ccccc2o1**

Angles: C1–C2–C3 115°, C2–C3–C4 127°, C2–C3–O13 110°, C4–C3–O13 123°, C3–C4–C5 122°, C4–C5–O6 123°, C4–C5–C7 114°, O6–C5–C7 123°, C5–C7–C8 121°, C5–C7–C12 120°, C8–C7–C12 119°, C7–C8–C9 120°, C8–C9–C10 120°, C9–C10–C11 121°, C10–C11–C12 119°, C7–C12–C11 121°, C7–C12–O13 122°, C11–C12–O13 116°, C3–O13–C12 119°

atom x y z
C1 -1.888 2.210 -2.441
C2 -1.762 0.784 -1.933
C3 -0.730 0.591 -0.871
C4 0.062 1.541 -0.338
C5 1.040 1.234 0.695
O6 1.776 2.072 1.194
C7 1.064 -0.186 1.090
C8 1.940 -0.654 2.078
C9 1.944 -1.986 2.435
C10 1.065 -2.878 1.805
C11 0.193 -2.438 0.829
C12 0.201 -1.088 0.479
O13 -0.684 -0.711 -0.491
H14 -2.655 2.264 -3.210
H15 -0.952 2.558 -2.875
H16 -2.167 2.893 -1.640
H17 -2.715 0.435 -1.530
H18 -1.516 0.106 -2.753
H19 -0.017 2.561 -0.677
H20 2.602 0.065 2.540
H21 2.620 -2.345 3.197
H22 1.067 -3.922 2.084
H23 -0.492 -3.108 0.331

**N#CCCc1cccc(-c2ccccc2)c1**

Angles: N1–C2–C3 178°, C2–C3–C4 112°, C3–C4–C5 112°, C4–C5–C6 121°, C4–C5–C16 120°, C6–C5–C16 119°, C5–C6–C7 120°, C6–C7–C8 120°, C7–C8–C9 120°, C8–C9–C10 121°, C8–C9–C16 119°, C10–C9–C16 120°, C9–C10–C11 121°, C9–C10–C15 120°, C11–C10–C15 119°, C10–C11–C12 121°, C11–C12–C13 120°, C12–C13–C14 120°, C13–C14–C15 120°, C10–C15–C14 120°, C5–C16–C9 121°

atom x y z
N1 3.347 0.929 0.832
C2 2.930 0.472 1.809
C3 2.356 -0.079 3.037
C4 0.854 0.229 3.156
C5 0.058 -0.416 2.055
C6 -0.538 -1.662 2.243
C7 -1.220 -2.275 1.199
C8 -1.301 -1.658 -0.043
C9 -0.710 -0.410 -0.253
C10 -0.760 0.249 -1.576
C11 -1.904 0.175 -2.373
C12 -1.942 0.792 -3.618
C13 -0.834 1.492 -4.083
C14 0.311 1.569 -3.299
C15 0.349 0.954 -2.053
C16 -0.046 0.202 0.812
H17 2.901 0.337 3.884
H18 2.517 -1.157 3.034
H19 0.712 1.310 3.143
H20 0.516 -0.136 4.125
H21 -0.470 -2.149 3.207
H22 -1.678 -3.243 1.350
H23 -1.804 -2.156 -0.861
H24 -2.777 -0.350 -2.007
H25 -2.839 0.734 -4.219
H26 -0.863 1.972 -5.052
H27 1.179 2.104 -3.657
H28 1.252 0.998 -1.458
H29 0.398 1.179 0.664